## Calculated bond strengths of COS(=O)(=O)c1cccc(CC(C)=O)c1 (isolated molecules, 298.15 K, ±0.6 kcal/mol)

| bond | radicals formed | bond dissociation enthalpy (kcal/mol) |
| --- | --- | --- |
| C-C | [CH2]c1cccc(S(=O)(=O)OC)c1 + C[C]=O | 71.3 |
| O-S | C[O] + CC(=O)Cc1cccc([S](=O)=O)c1 | 80.5 |
| C-C | COS(=O)(=O)c1cccc(C[C]=O)c1 + [CH3] | 84.6 |
| C-H | COS(=O)(=O)c1cccc([CH]C(C)=O)c1 + [H] | 85.4 |
| C-O | [CH3] + CC(=O)Cc1cccc(S([O])(=O)=O)c1 | 87.1 |
| C-S | CO[S](=O)=O + CC(=O)Cc1c[c]ccc1 | 88.9 |
| C-H | [CH2]C(=O)Cc1cccc(S(=O)(=O)OC)c1 + [H] | 96.3 |
| C-C | COS(=O)(=O)c1c[c]ccc1 + [CH2]C(C)=O | 97.7 |
| C-H | [CH2]OS(=O)(=O)c1cccc(CC(C)=O)c1 + [H] | 100.6 |
| C-H | COS(=O)(=O)c1c[c]cc(CC(C)=O)c1 + [H] | 113.3 |
| C-H | COS(=O)(=O)c1cc[c]c(CC(C)=O)c1 + [H] | 113.9 |
| C-H | COS(=O)(=O)c1[c]c(CC(C)=O)ccc1 + [H] | 114.7 |
| C-H | COS(=O)(=O)c1[c]ccc(CC(C)=O)c1 + [H] | 115.0 |